Reaction enthalpies from bond strengths, computed (isolated molecules, 298.15 K, bond dissociation enthalpies in kJ/mol, ±2 kJ/mol)

CCC=COC(C)=O + CCl → CCC=COC + CC(=O)Cl: ΔH 52.1 kJ/mol
  broken: O-C in CCC=COC(C)=O 306.7, C-Cl in CCl 349.7
  formed: O-C in CCC=COC 251.9, C-Cl in CC(=O)Cl 352.4

NCCCCC(=O)O + F → NCCCCF + O=CO: ΔH 76.3 kJ/mol
  broken: C-C in NCCCCC(=O)O 391.6, F-H in F 570.3
  formed: C-F in NCCCCF 474.0, C-H in O=CO 411.6